## Calculated conformers (isolated molecules, atoms numbered as in the SMILES, hydrogens last, machine-learned potential, ±0.004 eV)

### CC(C)(C)OB(O)[C@]1(C(F)(F)F)C[C@@H](/C(C=O)=N\O)C1

conformer,shape,relative energy (eV)
1,C1-C2-O5-B6 -61°; C2-O5-B6-O7 -1°; O5-B6-O7-H30 179°; O5-B6-C8-C9 150°; B6-C8-C9-F10 178°,0.000
2,C1-C2-O5-B6 -179°; C2-O5-B6-O7 -1°; O5-B6-O7-H30 179°; O5-B6-C8-C9 150°; B6-C8-C9-F10 59°,0.006
3,C1-C2-O5-B6 61°; C2-O5-B6-O7 2°; O5-B6-O7-H30 0°; O5-B6-C8-C9 -1°; B6-C8-C9-F10 180°,0.208
4,C1-C2-O5-B6 179°; C2-O5-B6-O7 3°; O5-B6-O7-H30 1°; O5-B6-C8-C9 7°; B6-C8-C9-F10 -62°,0.209
5,C1-C2-O5-B6 131°; C2-O5-B6-O7 -4°; O5-B6-O7-H30 -2°; O5-B6-C8-C9 -19°; B6-C8-C9-F10 -57°,0.261

### CC(C)(C)OB(O)[C@]1(C(F)(F)F)C[C@H](/C(C=O)=N\O)C1

conformer,shape,relative energy (eV)
1,C1-C2-O5-B6 -62°; C2-O5-B6-O7 2°; O5-B6-O7-H30 -179°; O5-B6-C8-C9 -153°; B6-C8-C9-F10 62°,0.000
2,C1-C2-O5-B6 59°; C2-O5-B6-O7 0°; O5-B6-O7-H30 -176°; O5-B6-C8-C9 95°; B6-C8-C9-F10 -58°,0.001
3,C1-C2-O5-B6 -179°; C2-O5-B6-O7 0°; O5-B6-O7-H30 178°; O5-B6-C8-C9 159°; B6-C8-C9-F10 57°,0.007
4,C1-C2-O5-B6 179°; C2-O5-B6-O7 0°; O5-B6-O7-H30 -179°; O5-B6-C8-C9 -3°; B6-C8-C9-F10 -60°,0.157

### C=C(C)NC(=S)NF

conformer,shape,relative energy (eV)
1,C1-C2-N4-C5 7°; C2-N4-C5-S6 -1°; N4-C5-N7-F8 -29°,0.000
2,C1-C2-N4-C5 -177°; C2-N4-C5-S6 0°; N4-C5-N7-F8 -27°,0.047
3,C1-C2-N4-C5 -15°; C2-N4-C5-S6 155°; N4-C5-N7-F8 -43°,0.160
4,C1-C2-N4-C5 -27°; C2-N4-C5-S6 -180°; N4-C5-N7-F8 -162°,0.265
5,C1-C2-N4-C5 2°; C2-N4-C5-S6 -12°; N4-C5-N7-F8 171°,0.343

### CS[C@@H]1CC(=O)N(C(C)(C)C)C1

conformer,shape,relative energy (eV)
1,C1-S2-C3-C4 -67°; C5-N7-C8-C9 179°,0.000
2,C1-S2-C3-C4 -178°; C5-N7-C8-C9 179°,0.000
3,C1-S2-C3-C4 59°; C5-N7-C8-C9 -177°,0.006
4,C1-S2-C3-C4 -174°; C5-N7-C8-C9 63°,0.017
5,C1-S2-C3-C4 54°; C5-N7-C8-C9 -61°,0.023

### COC(=O)[C@@H]1[C@@H](C)C[C@@H](C(=O)O)CC[C@H]1NC(C)=O

conformer,shape,relative energy (eV)
1,C1-O2-C3-O4 -1°; O2-C3-C5-C6 50°; C8-C9-C10-O11 12°; C9-C10-O12-H31 -178°; C14-C15-N16-C17 -74°,0.000
2,C1-O2-C3-O4 1°; O2-C3-C5-C6 -133°; C8-C9-C10-O11 13°; C9-C10-O12-H31 -178°; C14-C15-N16-C17 -75°,0.018
3,C1-O2-C3-O4 -1°; O2-C3-C5-C6 -113°; C8-C9-C10-O11 101°; C9-C10-O12-H31 177°; C14-C15-N16-C17 59°,0.057
4,C1-O2-C3-O4 0°; O2-C3-C5-C6 -72°; C8-C9-C10-O11 38°; C9-C10-O12-H31 -176°; C14-C15-N16-C17 -155°; hydrogen bond N16-H···O11 2.04 Å,0.059
5,C1-O2-C3-O4 1°; O2-C3-C5-C6 68°; C8-C9-C10-O11 14°; C9-C10-O12-H31 -178°; C14-C15-N16-C17 60°,0.102

### COC(=O)[C@@H]1[C@@H](NC(C)=O)CC[C@@H](C(=O)O)C[C@@H]1C

conformer,shape,relative energy (eV)
1,C1-O2-C3-O4 -1°; O2-C3-C5-C6 -107°; C5-C6-N7-C8 -80°; C6-N7-C8-C9 177°; C12-C13-C14-O15 16°; hydrogen bond N7-H···O15 2.01 Å,0.000
2,C1-O2-C3-O4 0°; O2-C3-C5-C6 -125°; C5-C6-N7-C8 -157°; C6-N7-C8-C9 -177°; C12-C13-C14-O15 92°,0.170
3,C1-O2-C3-O4 2°; O2-C3-C5-C6 -137°; C5-C6-N7-C8 66°; C6-N7-C8-C9 180°; C12-C13-C14-O15 95°,0.191
4,C1-O2-C3-O4 0°; O2-C3-C5-C6 -125°; C5-C6-N7-C8 -156°; C6-N7-C8-C9 -180°; C12-C13-C14-O15 -133°,0.200